## Conformers (calculated, isolated molecules, atoms numbered as in the SMILES, hydrogens last, ±0.1 kcal/mol)

### O=S(=O)(Cc1ccccc1)NCc1ccccc1

| conformer | shape | energy above the lowest (kcal/mol) |
| --- | --- | --- |
| 1 | O1-S2-C4-C5 -61°; S2-C4-C5-C6 -110°; O1-S2-N11-C12 -162°; S2-N11-C12-C13 -83°; N11-C12-C13-C14 -83° | 0.00 |
| 2 | O1-S2-C4-C5 52°; S2-C4-C5-C6 107°; O1-S2-N11-C12 148°; S2-N11-C12-C13 78°; N11-C12-C13-C14 -103° | 0.89 |
| 3 | O1-S2-C4-C5 -167°; S2-C4-C5-C6 -74°; O1-S2-N11-C12 -146°; S2-N11-C12-C13 -180°; N11-C12-C13-C14 82° | 1.10 |

### O=[N+]([O-])CNS(=O)(=O)CO

| conformer | shape | energy above the lowest (kcal/mol) |
| --- | --- | --- |
| 1 | O1-N2-C4-N5 -15°; N2-C4-N5-S6 -89°; C4-N5-S6-O7 -46°; N5-S6-C9-O10 -69°; S6-C9-O10-H16 -63° | 0.00 |
| 2 | O1-N2-C4-N5 -178°; N2-C4-N5-S6 -87°; C4-N5-S6-O7 -19°; N5-S6-C9-O10 64°; S6-C9-O10-H16 61° | 0.78 |
| 3 | O1-N2-C4-N5 169°; N2-C4-N5-S6 -77°; C4-N5-S6-O7 137°; N5-S6-C9-O10 -67°; S6-C9-O10-H16 -57° | 2.25 |
| 4 | O1-N2-C4-N5 6°; N2-C4-N5-S6 -89°; C4-N5-S6-O7 -27°; N5-S6-C9-O10 165°; S6-C9-O10-H16 -56° | 2.77 |
| 5 | O1-N2-C4-N5 2°; N2-C4-N5-S6 -96°; C4-N5-S6-O7 -24°; N5-S6-C9-O10 -172°; S6-C9-O10-H16 62° | 3.32 |

16
O=[N+]([O-])CNS(=O)(=O)CO conformer 1, 0.00 kcal/mol
O 1.857 0.361 -1.169
N 0.853 0.944 -1.538
O 0.520 1.154 -2.687
C -0.059 1.535 -0.471
N 0.203 1.036 0.828
S -0.543 -0.310 1.396
O -1.928 -0.168 1.077
O -0.068 -0.481 2.726
C 0.033 -1.689 0.407
O -0.457 -1.578 -0.895
H -1.074 1.311 -0.778
H 0.126 2.604 -0.530
H 1.143 1.146 1.179
H 1.118 -1.657 0.373
H -0.306 -2.582 0.936
H -1.418 -1.626 -0.852

16
O=[N+]([O-])CNS(=O)(=O)CO conformer 2, 0.78 kcal/mol
O 1.802 -0.688 2.830
N 0.950 -0.386 2.016
O -0.192 -0.806 1.976
C 1.400 0.622 0.960
N 0.397 1.013 0.051
S 0.074 0.174 -1.321
O 1.227 -0.625 -1.577
O -0.428 1.123 -2.262
C -1.312 -0.897 -0.956
O -2.441 -0.129 -0.672
H 1.767 1.466 1.536
H 2.220 0.135 0.444
H -0.339 1.627 0.360
H -1.415 -1.527 -1.844
H -1.066 -1.496 -0.086
H -2.643 0.394 -1.454

16
O=[N+]([O-])CNS(=O)(=O)CO conformer 3, 2.25 kcal/mol
O 1.163 2.546 2.344
N 1.374 1.636 1.564
O 2.335 1.514 0.831
C 0.332 0.525 1.571
N 0.468 -0.382 0.491
S -0.065 0.064 -1.004
O 0.925 -0.357 -1.942
O -0.535 1.408 -0.914
C -1.486 -0.981 -1.290
O -1.116 -2.316 -1.408
H 0.479 0.022 2.523
H -0.623 1.034 1.554
H 1.339 -0.889 0.439
H -2.160 -0.875 -0.444
H -1.950 -0.566 -2.188
H -0.479 -2.383 -2.127

16
O=[N+]([O-])CNS(=O)(=O)CO conformer 4, 2.77 kcal/mol
O 1.622 -1.034 -0.994
N 0.670 -1.500 -1.595
O 0.662 -2.524 -2.251
C -0.666 -0.759 -1.538
N -0.599 0.488 -0.888
S -0.824 0.665 0.727
O -1.666 -0.413 1.126
O -1.186 2.032 0.925
C 0.796 0.503 1.492
O 0.722 0.971 2.801
H -1.338 -1.430 -1.013
H -0.964 -0.662 -2.576
H -0.183 1.274 -1.359
H 1.491 1.061 0.860
H 1.069 -0.547 1.507
H 0.393 1.875 2.776